Conformers (computed, gas phase, atoms numbered as in the SMILES, hydrogens last, from a machine-learned potential, ±0.4 kJ/mol):

CC(C)[C@]12CCN[C@H]1C[C@H](CCCc1snc3c1NCC3)SC2

conformer	shape	energy above the lowest (kJ/mol)
1	C1-C2-C4-C5 73°; C9-C10-C11-C12 61°; C10-C11-C12-C13 67°; C11-C12-C13-C14 -76°; C12-C13-C14-S15 -70°; C2 on C4 axial; C5 on C4 equatorial; N7 on C8 axial; C11 on C10 equatorial	0.0
2	C1-C2-C4-C5 -74°; C9-C10-C11-C12 63°; C10-C11-C12-C13 68°; C11-C12-C13-C14 -75°; C12-C13-C14-S15 -71°	6.4
3	C1-C2-C4-C5 -67°; C9-C10-C11-C12 175°; C10-C11-C12-C13 176°; C11-C12-C13-C14 -61°; C12-C13-C14-S15 150°	13.0
4	C1-C2-C4-C5 73°; C9-C10-C11-C12 176°; C10-C11-C12-C13 -74°; C11-C12-C13-C14 66°; C12-C13-C14-S15 -121°; C2 on C4 axial; C5 on C4 equatorial; N7 on C8 axial; C11 on C10 equatorial	17.1
5	C1-C2-C4-C5 -51°; C9-C10-C11-C12 -60°; C10-C11-C12-C13 180°; C11-C12-C13-C14 -62°; C12-C13-C14-S15 117°; C2 on C4 axial; C5 on C4 equatorial; N7 on C8 axial; C11 on C10 equatorial	17.7

CC(C)[C@]12CCN[C@@H]1C[C@H](CCCc1snc3c1NCC3)SC2

conformer	shape	energy above the lowest (kJ/mol)
1	C1-C2-C4-C5 53°; C9-C10-C11-C12 -41°; C10-C11-C12-C13 -65°; C11-C12-C13-C14 -59°; C12-C13-C14-S15 -47°; C2 on C4 axial; C5 on C4 equatorial; N7 on C8 equatorial; C11 on C10 equatorial	0.0
2	C1-C2-C4-C5 56°; C9-C10-C11-C12 173°; C10-C11-C12-C13 -174°; C11-C12-C13-C14 63°; C12-C13-C14-S15 -119°; C2 on C4 axial; C5 on C4 equatorial; N7 on C8 equatorial; C11 on C10 equatorial	1.7
3	C1-C2-C4-C5 48°; C9-C10-C11-C12 -64°; C10-C11-C12-C13 177°; C11-C12-C13-C14 -65°; C12-C13-C14-S15 -88°; C2 on C4 axial; C5 on C4 equatorial; N7 on C8 equatorial; C11 on C10 equatorial	2.1
4	C1-C2-C4-C5 56°; C9-C10-C11-C12 57°; C10-C11-C12-C13 58°; C11-C12-C13-C14 58°; C12-C13-C14-S15 -111°; C2 on C4 axial; C5 on C4 equatorial; N7 on C8 equatorial; C11 on C10 equatorial	4.0
5	C1-C2-C4-C5 55°; C9-C10-C11-C12 53°; C10-C11-C12-C13 59°; C11-C12-C13-C14 -174°; C12-C13-C14-S15 -103°; C2 on C4 axial; C5 on C4 equatorial; N7 on C8 equatorial; C11 on C10 equatorial	4.1

CC(C)[C@]12CCN[C@H]1NCS[C@H]2Oc1ccc2c(c1)C[C@H](Cl)CC2

conformer	shape	energy above the lowest (kJ/mol)
1	C1-C2-C4-C5 58°; S11-C12-O13-C14 -75°; C12-O13-C14-C15 -178°	0.0
2	C1-C2-C4-C5 57°; S11-C12-O13-C14 -75°; C12-O13-C14-C15 -1°	1.0
3	C1-C2-C4-C5 58°; S11-C12-O13-C14 -76°; C12-O13-C14-C15 -66°	5.4
4	C1-C2-C4-C5 50°; S11-C12-O13-C14 -69°; C12-O13-C14-C15 139°	9.5
5	C1-C2-C4-C5 75°; S11-C12-O13-C14 -81°; C12-O13-C14-C15 -170°; C2 on C4 axial; C5 on C4 equatorial; N7 on C8 axial; O13 on C12 axial	15.0

CC(C)[C@]12CCN[C@H]1NCS[C@H]2Oc1ccc2c(c1)C[C@@H](Cl)CC2

conformer	shape	energy above the lowest (kJ/mol)
1	C1-C2-C4-C5 58°; S11-C12-O13-C14 -77°; C12-O13-C14-C15 -66°	0.0
2	C1-C2-C4-C5 58°; S11-C12-O13-C14 -73°; C12-O13-C14-C15 125°	0.4
3	C1-C2-C4-C5 -168°; S11-C12-O13-C14 -77°; C12-O13-C14-C15 -174°	10.9
4	C1-C2-C4-C5 -54°; S11-C12-O13-C14 -72°; C12-O13-C14-C15 -4°	14.3
5	C1-C2-C4-C5 -51°; S11-C12-O13-C14 -83°; C12-O13-C14-C15 -171°	15.5

CC(C)[C@]12CCN[C@H]1NCS[C@@H]2Oc1ccc2c(c1)C[C@@H](Cl)CC2

conformer	shape	energy above the lowest (kJ/mol)
1	C1-C2-C4-C5 150°; S11-C12-O13-C14 74°; C12-O13-C14-C15 -177°; C2 on C4 equatorial; C5 on C4 axial; N7 on C8 equatorial; O13 on C12 axial	0.0
2	C1-C2-C4-C5 -82°; S11-C12-O13-C14 77°; C12-O13-C14-C15 0°	8.9
3	C1-C2-C4-C5 151°; S11-C12-O13-C14 77°; C12-O13-C14-C15 -3°; C2 on C4 equatorial; C5 on C4 axial; N7 on C8 equatorial; O13 on C12 axial	9.8
4	C1-C2-C4-C5 -39°; S11-C12-O13-C14 82°; C12-O13-C14-C15 172°; C2 on C4 axial; C5 on C4 equatorial; N7 on C8 axial; O13 on C12 equatorial	16.0

CC(C)[C@]12CCNC[C@H]1[C@H](Cc1ccccc1)[C@@H](Cl)C2

conformer	shape	energy above the lowest (kJ/mol)
1	C1-C2-C4-C5 -71°; C9-C10-C11-C12 -61°; C10-C11-C12-C13 -92°; C2 on C4 axial; C20 on C4 equatorial; C10 on C9 axial	0.0
2	C1-C2-C4-C5 -176°; C9-C10-C11-C12 -61°; C10-C11-C12-C13 92°	4.1
3	C1-C2-C4-C5 -74°; C9-C10-C11-C12 178°; C10-C11-C12-C13 -70°; C2 on C4 axial; C20 on C4 equatorial; C10 on C9 axial	4.8
4	C1-C2-C4-C5 66°; C9-C10-C11-C12 -61°; C10-C11-C12-C13 -87°	6.8